**Conformers, computed (gas phase, atoms numbered as in the SMILES, hydrogens last, ±0.1 kcal/mol)**

C=CCOC(=O)/C=C\c1ccc(N)cc1

conformer,shape,energy above the lowest (kcal/mol)
1,C1-C2-C3-O4 116°; C2-C3-O4-C5 79°; C3-O4-C5-O6 0°; O4-C5-C7-C8 179°; C7-C8-C9-C10 180°,0.00
2,C1-C2-C3-O4 0°; C2-C3-O4-C5 178°; C3-O4-C5-O6 0°; O4-C5-C7-C8 178°; C7-C8-C9-C10 -1°,0.11
3,C1-C2-C3-O4 127°; C2-C3-O4-C5 178°; C3-O4-C5-O6 1°; O4-C5-C7-C8 -178°; C7-C8-C9-C10 178°,0.12
4,C1-C2-C3-O4 5°; C2-C3-O4-C5 -173°; C3-O4-C5-O6 -4°; O4-C5-C7-C8 -35°; C7-C8-C9-C10 140°,0.64
5,C1-C2-C3-O4 -3°; C2-C3-O4-C5 174°; C3-O4-C5-O6 4°; O4-C5-C7-C8 31°; C7-C8-C9-C10 43°,0.65

CCO[C@@H]1CCNC[C@@H]1CCc1cncc2cc3c(cc12)NC3

conformer,shape,energy above the lowest (kcal/mol)
1,C1-C2-O3-C4 -179°; C2-O3-C4-C5 -157°; C8-C9-C10-C11 149°; C9-C10-C11-C12 172°; C10-C11-C12-C13 102°; O3 on C4 equatorial; C10 on C9 axial,0.00
2,C1-C2-O3-C4 -172°; C2-O3-C4-C5 -74°; C8-C9-C10-C11 176°; C9-C10-C11-C12 -59°; C10-C11-C12-C13 105°; O3 on C4 axial; C10 on C9 equatorial,0.30
3,C1-C2-O3-C4 -178°; C2-O3-C4-C5 -80°; C8-C9-C10-C11 62°; C9-C10-C11-C12 168°; C10-C11-C12-C13 101°; O3 on C4 axial; C10 on C9 equatorial,0.76
4,C1-C2-O3-C4 73°; C2-O3-C4-C5 -113°; C8-C9-C10-C11 67°; C9-C10-C11-C12 62°; C10-C11-C12-C13 -102°; O3 on C4 axial; C10 on C9 equatorial,2.22
5,C1-C2-O3-C4 -178°; C2-O3-C4-C5 -81°; C8-C9-C10-C11 65°; C9-C10-C11-C12 175°; C10-C11-C12-C13 1°; O3 on C4 axial; C10 on C9 equatorial,2.56

C[C@@H]1C[C@H](N(C)C)OC1=O

conformer,shape,energy above the lowest (kcal/mol)
1,C3-C4-N5-C6 -62°,0.00
2,C3-C4-N5-C6 -177°,1.98
3,C3-C4-N5-C6 -168°,2.40
4,C3-C4-N5-C6 -55°,3.37

C=C[C@@H](OC(=O)CNC(C)=O)C(F)F

conformer,shape,energy above the lowest (kcal/mol)
1,C1-C2-C3-O4 126°; C2-C3-O4-C5 -157°; C3-O4-C5-O6 -2°; O4-C5-C7-N8 178°; C5-C7-N8-C9 -172°,0.00
2,C1-C2-C3-O4 6°; C2-C3-O4-C5 -142°; C3-O4-C5-O6 13°; O4-C5-C7-N8 32°; C5-C7-N8-C9 52°,0.16
3,C1-C2-C3-O4 2°; C2-C3-O4-C5 -157°; C3-O4-C5-O6 -3°; O4-C5-C7-N8 178°; C5-C7-N8-C9 177°,0.18
4,C1-C2-C3-O4 127°; C2-C3-O4-C5 -155°; C3-O4-C5-O6 3°; O4-C5-C7-N8 154°; C5-C7-N8-C9 -61°,0.33
5,C1-C2-C3-O4 120°; C2-C3-O4-C5 69°; C3-O4-C5-O6 1°; O4-C5-C7-N8 171°; C5-C7-N8-C9 -74°,1.41

CO/C(C)=N\CC(C)=O

conformer,shape,energy above the lowest (kcal/mol)
1,C1-O2-C3-C4 33°; C3-N5-C6-C7 69°; N5-C6-C7-C8 171°,0.00
2,C1-O2-C3-C4 3°; C3-N5-C6-C7 175°; N5-C6-C7-C8 22°,0.12
3,C1-O2-C3-C4 -8°; C3-N5-C6-C7 76°; N5-C6-C7-C8 16°,0.70

C#CCc1ccc(CCO)cc1

conformer,shape,energy above the lowest (kcal/mol)
1,C2-C3-C4-C5 89°; C6-C7-C8-C9 -95°; C7-C8-C9-O10 62°; C8-C9-O10-H22 -59°,0.00
2,C2-C3-C4-C5 87°; C6-C7-C8-C9 81°; C7-C8-C9-O10 62°; C8-C9-O10-H22 -58°,0.06
3,C2-C3-C4-C5 -90°; C6-C7-C8-C9 89°; C7-C8-C9-O10 179°; C8-C9-O10-H22 179°,1.19
4,C2-C3-C4-C5 -90°; C6-C7-C8-C9 -89°; C7-C8-C9-O10 -180°; C8-C9-O10-H22 179°,1.24
5,C2-C3-C4-C5 90°; C6-C7-C8-C9 87°; C7-C8-C9-O10 -178°; C8-C9-O10-H22 -64°,1.33